Tautomeric equilibria (computed, isolated molecules, 298.15 K, ±0.03 eV)

tautomer A: tautomer B; ΔH (A to B) (eV); ΔG (A to B) (eV); B at equilibrium (%)
C=C(O)NCN=CCOC: COCC=NCNC(C)=O; -1.104; -1.134; >99
COCC=NCN=C(C)O: COCC=NCNC(C)=O; -0.488; -0.516; >99
CC(O)=NCNC(=O)OCCc1ccccc1: CC(=O)NCNC(=O)OCCc1ccccc1; -0.631; -0.634; >99
CC(O)=NCN=C(O)OCCc1ccccc1: CC(=O)NCNC(=O)OCCc1ccccc1; -1.398; -1.411; >99
C=C(O)NCNC(=O)OCCc1ccccc1: CC(=O)NCNC(=O)OCCc1ccccc1; -1.178; -1.198; >99
CC(=O)NCN=C(O)OCCc1ccccc1: CC(=O)NCNC(=O)OCCc1ccccc1; -0.727; -0.747; >99